## Calculated reaction thermochemistry (isolated molecules, 298.15 K, from a machine-learned potential, ±3 kJ/mol)

reaction: type | heat of reaction (kJ/mol)
O=CCC1CCC2(C(=O)O)CCC12 + [H][H] → O=C(O)C12CCC(CCO)C1CC2: reverse of the loss of hydrogen from the alcohol | -67
COC(=O)C12CCC(CCO)C1CC2 + O → O=C(O)C12CCC(CCO)C1CC2 + CO: reverse of the esterification with methanol | 20
CCC1C(CCO)CCC1C(=O)O → O=C(O)C12CCC(CCO)C1CC2 + [H][H]: reverse of the opening of the four-membered ring with hydrogen | 126
O=C(O)C12CCC(C(Cl)CO)C1CC2 + Cl → O=C(O)C12CCC(CCO)C1CC2 + ClCl: reverse of the chlorination of a saturated carbon | 137
CNC(=O)C12CCCC1C(F)NC2 + O → O=C(O)C12CCCC1C(F)NC2 + CN: reverse of the condensation of the acid with methylamine | 35
O=C(O)C12CNC(F)C1CC(Cl)C2 + Cl → O=C(O)C12CCCC1C(F)NC2 + ClCl: reverse of the chlorination of a saturated carbon | 128
O=C(O)C12CCC(Cl)C1C(F)NC2 + Cl → O=C(O)C12CCCC1C(F)NC2 + ClCl: reverse of the chlorination of a saturated carbon | 126
COC(=O)C12CCCC1C(F)NC2 + O → O=C(O)C12CCCC1C(F)NC2 + CO: reverse of the esterification with methanol | 21
C1CC2CC2C1 + O=C=O → O=C(O)C12CCCC1C2: reverse of the loss of carbon dioxide | 7
CC1(C(=O)O)CCCC1 → O=C(O)C12CCCC1C2 + [H][H]: reverse of the opening of the three-membered ring with hydrogen | 129
O=C(O)C12CCC(Cl)C1C2 + Cl → O=C(O)C12CCCC1C2 + ClCl: reverse of the chlorination of a saturated carbon | 130
CC12CCCC1C2 + O=CO → O=C(O)C12CCCC1C2 + C: reverse of the exchange of groups with methane | -48
CC1CC(C(F)(F)F)CCS1 + O=CO → O=C(O)C1CC(C(F)(F)F)CCS1 + C: reverse of the exchange of groups with methane | -29
COC(=O)C1CC(C(F)(F)F)CCS1 + O → O=C(O)C1CC(C(F)(F)F)CCS1 + CO: reverse of the esterification with methanol | 14
O=C(O)C1CC(C(F)(F)F)CCS1=O + O → O=C(O)C1CC(C(F)(F)F)CCS1 + OO: reverse of the oxidation of the sulfur atom with hydrogen peroxide | 212
FC(F)(F)C1CCSCC1 + O=C=O → O=C(O)C1CC(C(F)(F)F)CCS1: reverse of the loss of carbon dioxide | 30
FC(F)(F)C1(Br)CC(S)(Br)CCS1 + O=C=O → O=C(O)C1CC(S)(Br)CC(Br)(C(F)(F)F)S1: reverse of the loss of carbon dioxide | 37
NC1(S)CC(C(=O)O)SC(Br)(C(F)(F)F)C1 + Br → O=C(O)C1CC(S)(Br)CC(Br)(C(F)(F)F)S1 + N: reverse of the exchange of bromine for amino | 1
O=C(O)C1CC(S)(Br)CC(Cl)(C(F)(F)F)S1 + Br → O=C(O)C1CC(S)(Br)CC(Br)(C(F)(F)F)S1 + Cl: reverse of the exchange of bromine for chlorine | -11
O=C(O)C1CC(S)(Br)CC(Br)(C(F)(F)F)S1=O + O → O=C(O)C1CC(S)(Br)CC(Br)(C(F)(F)F)S1 + OO: reverse of the oxidation of the sulfur atom with hydrogen peroxide | 197
FC1CCCN1 + O=C=O → O=C(O)C1CCC(F)N1: reverse of the loss of carbon dioxide | 20
CC1CCC(F)N1 + O=CO → O=C(O)C1CCC(F)N1 + C: reverse of the exchange of groups with methane | -33
O=C(O)C1CC(Cl)C(F)N1 + Cl → O=C(O)C1CCC(F)N1 + ClCl: reverse of the chlorination of a saturated carbon | 121
CNC(=O)C1CCC(F)N1 + O → O=C(O)C1CCC(F)N1 + CN: reverse of the condensation of the acid with methylamine | 39